**Computed enthalpies of isomers (gas phase, 298.15 K)**

C10H18ClN3O (±0.7 kcal/mol):

isomer,ΔH relative to the lowest isomer listed (kcal/mol)
C=CN1CN(CN)C[C@@](C)(Cl)[C@@H]1C(C)=O,0.0
CCOc1cn(CCCl)c(N)c1N(C)C,5.9
CN[C@@]1(/C=N/O)C[C@@H]2CC[C@H](Cl)C[C@@H]2N1,11.1

C9H14O (±0.2 kcal/mol):

isomer,ΔH relative to the lowest isomer listed (kcal/mol)
CC/C=C/C(=O)CC1CC1,0.0
CC/C=C\C(=O)CC1CC1,1.9

C13H20N6O3 (±0.3 kcal/mol):

isomer,ΔH relative to the lowest isomer listed (kcal/mol)
CCO[C@@H]1C[C@@H](C#N)[C@@H](O[C@@H](N)c2nc(O)nc(NC)n2)C1,0.0
CCO[C@@H]1C[C@@H](C#N)[C@H](O[C@H](N)c2nc(O)nc(NC)n2)C1,0.2
CCO[C@@H]1C[C@@H](C#N)[C@H](O[C@@H](N)c2nc(O)nc(NC)n2)C1,0.6
CCO[C@@H]1C[C@@H](C#N)[C@@H](O[C@H](N)c2nc(O)nc(NC)n2)C1,1.5

C16H27O2P (±0.8 kcal/mol):

isomer,ΔH relative to the lowest isomer listed (kcal/mol)
Cc1cc(O)c(P(C)C)cc1C(C)(C)C[C@@H](C)CO,0.0
C=C[C@@]1(P(C)C)CC[C@H](CO[C@@H]2CO[C@@H]3C[C@@H]3C2)C1,54.3

C10H15NO (±0.2 kcal/mol):

isomer,ΔH relative to the lowest isomer listed (kcal/mol)
CC(C)(C)CC(=O)/C=C/CC#N,0.0
CC(C)(C)CC(=O)/C=C\CC#N,1.7

C11H19NO2Si (±0.2 kcal/mol):

isomer,ΔH relative to the lowest isomer listed (kcal/mol)
CO/C(C[Si](C)(C)C)=N/Cc1ccco1,0.0
CO/C(C[Si](C)(C)C)=N\Cc1ccco1,4.7